Computed electron affinities of radicals (gas phase, 298.15 K, ±0.6 kcal/mol)

| radical | anion | electron affinity (kcal/mol) |
| --- | --- | --- |
| [CH2]S(=O)C=CC(O)c1ccc(N)cc1 | [CH2-]S(=O)C=CC(O)c1ccc(N)cc1 | 51.4 |
| CS(=O)C=CC([O])c1ccc(N)cc1 | CS(=O)C=CC([O-])c1ccc(N)cc1 | 63.6 |
| CS(=O)C=CC(O)c1ccc([NH])cc1 | CS(=O)C=CC(O)c1ccc([NH-])cc1 | 48.1 |